**Proton affinities (computed, isolated molecules, 298.15 K, ±1.9 kJ/mol)**

**COCC[SiH2]C=O**

ion formed: atom | proton affinity (kJ/mol)
- C[OH+]CC[SiH2]C=O: O | 887.8

**CC(C)C(C)(C)CC#N**

- CC(C)C(C)(C)CC#[NH+]: N | 812.3